Computed electron affinities of radicals (gas phase, 298.15 K, ±0.5 kcal/mol)

radical,anion,electron affinity (kcal/mol)
CN(CC[O])C(=O)CF,CN(CC[O-])C(=O)CF,57.7
CN(CCO)C(=O)[CH]F,CN(CCO)C(=O)[CH-]F,44.0
O=C([CH]c1ccco1)C(=O)CC(F)(F)F,O=C([CH-]c1ccco1)C(=O)CC(F)(F)F,61.4
O=C([CH]C(F)(F)F)C(=O)Cc1ccco1,O=C([CH-]C(F)(F)F)C(=O)Cc1ccco1,77.0
CSC(=O)[CH]OC(F)(F)F,CSC(=O)[CH-]OC(F)(F)F,55.5
COC([NH])(CC=O)OC,COC([NH-])(CC=O)OC,48.3
COC(N)([CH]C=O)OC,COC(N)([CH-]C=O)OC,56.3